**Conformers (calculated, isolated molecules, atoms numbered as in the SMILES, hydrogens last, from a machine-learned potential, ±0.1 kcal/mol)**

**NS(=O)(=O)[C@@H]1C[C@@H](CCO)[C@@H]2CNCC[C@@H]2C1**

| conformer | shape | relative energy (kcal/mol) |
| --- | --- | --- |
| 1 | H18-N1-S2-O3 -113°; N1-S2-C5-C6 -79°; C6-C7-C8-C9 -60°; C7-C8-C9-O10 -55°; C8-C9-O10-H28 65°; S2 on C5 axial; C8 on C7 equatorial; C12 on C11 equatorial; C15 on C16 axial; C7 on C11 axial; C17 on C16 equatorial; hydrogen bond O10-H···O4 2.30 Å | 0.00 |
| 2 | H18-N1-S2-O3 -126°; N1-S2-C5-C6 -64°; C6-C7-C8-C9 -77°; C7-C8-C9-O10 177°; C8-C9-O10-H28 -180° | 2.44 |
| 3 | H18-N1-S2-O3 -1°; N1-S2-C5-C6 60°; C6-C7-C8-C9 -75°; C7-C8-C9-O10 -179°; C8-C9-O10-H28 -175° | 2.56 |
| 4 | H18-N1-S2-O3 -119°; N1-S2-C5-C6 -70°; C6-C7-C8-C9 -148°; C7-C8-C9-O10 55°; C8-C9-O10-H28 177°; S2 on C5 axial; C8 on C7 equatorial; C12 on C11 equatorial; C15 on C16 axial; C7 on C11 axial; C17 on C16 equatorial | 2.66 |
| 5 | H18-N1-S2-O3 7°; N1-S2-C5-C6 -73°; C6-C7-C8-C9 59°; C7-C8-C9-O10 68°; C8-C9-O10-H28 174°; S2 on C5 axial; C8 on C7 equatorial; C12 on C11 equatorial; C15 on C16 axial; C7 on C11 axial; C17 on C16 equatorial | 2.71 |

**NS(=O)(=O)[C@@H]1C[C@@H](CCO)[C@H]2CNCC[C@@H]2C1**

| conformer | shape | relative energy (kcal/mol) |
| --- | --- | --- |
| 1 | H18-N1-S2-O3 -5°; N1-S2-C5-C6 -62°; C6-C7-C8-C9 -66°; C7-C8-C9-O10 76°; C8-C9-O10-H28 67° | 0.00 |
| 2 | H18-N1-S2-O3 6°; N1-S2-C5-C6 62°; C6-C7-C8-C9 -164°; C7-C8-C9-O10 66°; C8-C9-O10-H28 -71° | 0.49 |
| 3 | H18-N1-S2-O3 129°; N1-S2-C5-C6 -178°; C6-C7-C8-C9 -60°; C7-C8-C9-O10 85°; C8-C9-O10-H28 -175° | 0.73 |
| 4 | H18-N1-S2-O3 1°; N1-S2-C5-C6 62°; C6-C7-C8-C9 -164°; C7-C8-C9-O10 -175°; C8-C9-O10-H28 -58° | 1.33 |
| 5 | H18-N1-S2-O3 -136°; N1-S2-C5-C6 -55°; C6-C7-C8-C9 -53°; C7-C8-C9-O10 -50°; C8-C9-O10-H28 -164° | 1.33 |

**NS(=O)(=O)[C@@H]1C[C@@H](CCO)[C@H]2CNCC[C@H]2C1**

| conformer | shape | relative energy (kcal/mol) |
| --- | --- | --- |
| 1 | H18-N1-S2-O3 -127°; N1-S2-C5-C6 -61°; C6-C7-C8-C9 -177°; C7-C8-C9-O10 62°; C8-C9-O10-H28 -63°; S2 on C5 axial; C8 on C7 equatorial; C12 on C11 axial; C15 on C16 equatorial; C7 on C11 equatorial; C17 on C16 axial | 0.00 |
| 2 | H18-N1-S2-O3 -130°; N1-S2-C5-C6 -172°; C6-C7-C8-C9 -178°; C7-C8-C9-O10 177°; C8-C9-O10-H28 -60°; S2 on C5 axial; C8 on C7 equatorial; C12 on C11 axial; C15 on C16 equatorial; C7 on C11 equatorial; C17 on C16 axial | 0.19 |
| 3 | H18-N1-S2-O3 0°; N1-S2-C5-C6 -63°; C6-C7-C8-C9 -177°; C7-C8-C9-O10 177°; C8-C9-O10-H28 -61°; S2 on C5 axial; C8 on C7 equatorial; C12 on C11 axial; C15 on C16 equatorial; C7 on C11 equatorial; C17 on C16 axial | 0.31 |
| 4 | H18-N1-S2-O3 -131°; N1-S2-C5-C6 -170°; C6-C7-C8-C9 -178°; C7-C8-C9-O10 172°; C8-C9-O10-H28 63°; S2 on C5 axial; C8 on C7 equatorial; C12 on C11 axial; C15 on C16 equatorial; C7 on C11 equatorial; C17 on C16 axial | 0.66 |
| 5 | H18-N1-S2-O3 0°; N1-S2-C5-C6 -169°; C6-C7-C8-C9 -76°; C7-C8-C9-O10 -177°; C8-C9-O10-H28 -64°; S2 on C5 axial; C8 on C7 equatorial; C12 on C11 axial; C15 on C16 equatorial; C7 on C11 equatorial; C17 on C16 axial | 1.25 |

**NS(=O)(=O)[C@@H]1C[C@H](CCO)[C@@H]2CNCC[C@H]2C1**

| conformer | shape | relative energy (kcal/mol) |
| --- | --- | --- |
| 1 | H18-N1-S2-O3 -127°; N1-S2-C5-C6 60°; C6-C7-C8-C9 55°; C7-C8-C9-O10 58°; C8-C9-O10-H28 -179° | 0.00 |
| 2 | H18-N1-S2-O3 -126°; N1-S2-C5-C6 -64°; C6-C7-C8-C9 55°; C7-C8-C9-O10 62°; C8-C9-O10-H28 -69° | 0.52 |
| 3 | H18-N1-S2-O3 129°; N1-S2-C5-C6 -63°; C6-C7-C8-C9 56°; C7-C8-C9-O10 177°; C8-C9-O10-H28 -59° | 1.36 |
| 4 | H18-N1-S2-O3 -4°; N1-S2-C5-C6 62°; C6-C7-C8-C9 57°; C7-C8-C9-O10 -84°; C8-C9-O10-H28 75° | 1.77 |
| 5 | H18-N1-S2-O3 137°; N1-S2-C5-C6 59°; C6-C7-C8-C9 58°; C7-C8-C9-O10 -79°; C8-C9-O10-H28 -178° | 1.82 |

**CC(C)(C)Oc1cnccc1/C=N/O**

| conformer | shape | relative energy (kcal/mol) |
| --- | --- | --- |
| 1 | C1-C2-O5-C6 -174°; C2-O5-C6-C7 -83°; C10-C11-C12-N13 13°; C12-N13-O14-H28 -180° | 0.00 |
| 2 | C1-C2-O5-C6 40°; C2-O5-C6-C7 36°; C10-C11-C12-N13 1°; C12-N13-O14-H28 -180° | 1.51 |

**CC(C)(C)Oc1cnccc1/C=N\O**

| conformer | shape | relative energy (kcal/mol) |
| --- | --- | --- |
| 1 | C1-C2-O5-C6 -70°; C2-O5-C6-C7 84°; C10-C11-C12-N13 -27°; C12-N13-O14-H28 -178° | 0.00 |
| 2 | C1-C2-O5-C6 57°; C2-O5-C6-C7 84°; C10-C11-C12-N13 117°; C12-N13-O14-H28 179° | 2.84 |